## Bonds broken and formed (computed, isolated molecules, 298.15 K, bond dissociation enthalpies in kcal/mol, machine-learned potential, ±0.5 kcal/mol)

CC(C)CC(C)C#N + methane, C → ethane, CC + CC(C)CCC#N: ΔH 4.0 kcal/mol
  broken: C-C in CC(C)CC(C)C#N 82.0, C-H in methane, C 104.7
  formed: C-C in ethane, CC 90.0, C-H in CC(C)CCC#N 92.7